**Electron affinities of radicals, calculated (gas phase, 298.15 K, from a machine-learned potential, ±2 kJ/mol)**

radical: anion; electron affinity (kJ/mol)
C=CC(C[NH])OC(=O)CC(=C)C: C=CC(C[NH-])OC(=O)CC(=C)C; 118.5
C=CC(CN)OC(=O)[CH]C(=C)C: C=CC(CN)OC(=O)[CH-]C(=C)C; 185.6